## Calculated conformers of [SiH3][C@H](Br)C[C@@H]1CO1 (gas phase, atoms numbered as in the SMILES, hydrogens last, ±0.004 eV)

conformer: shape | energy above the lowest (eV)
1: Si1-C2-C4-C5 -175°; C2-C4-C5-C6 138° | 0.000
2: Si1-C2-C4-C5 -63°; C2-C4-C5-C6 146° | 0.024
3: Si1-C2-C4-C5 -177°; C2-C4-C5-C6 -99° | 0.027
4: Si1-C2-C4-C5 54°; C2-C4-C5-C6 -94° | 0.043
5: Si1-C2-C4-C5 -68°; C2-C4-C5-C6 -88° | 0.076